# Calculated effects of one substituent (gas phase, 298.15 K, ±0.02 eV)

## Bond dissociation enthalpy

substituent,molecule,product,bond dissociation enthalpy (eV)
amino,NC(O)CBr,N[CH]CBr + [OH],3.863
2-hydroxyethyl,OCCC(O)CBr,OCC[CH]CBr + [OH],4.078
chloromethyl,OC(CCl)CBr,[OH] + ClC[CH]CBr,4.072
hydroxy,OC(O)CBr,[OH] + O[CH]CBr,4.133
H,OCCBr,[OH] + [CH2]CBr,4.035
cyano,N#CC(O)CBr,N#C[CH]CBr + [OH],3.669
silyl,OC([SiH3])CBr,[OH] + [SiH3][CH]CBr,3.827
mercapto,OC(S)CBr,[OH] + S[CH]CBr,3.803

substituent,molecule,product,bond dissociation enthalpy (eV)
acetyl,COc1ncc(C(C)=O)cn1,COc1n[c]c(C(C)=O)cn1 + [H],4.571
isopropyl,COc1ncc(C(C)C)cn1,COc1n[c]c(C(C)C)cn1 + [H],4.564
cyclopropyl,COc1ncc(C2CC2)cn1,COc1n[c]c(C2CC2)cn1 + [H],4.616
hydroxymethyl,COc1ncc(CO)cn1,COc1n[c]c(CO)cn1 + [H],4.613
bromo,COc1ncc(Br)cn1,COc1n[c]c(Br)cn1 + [H],4.668
carbamoyl,COc1ncc(C(N)=O)cn1,COc1n[c]c(C(N)=O)cn1 + [H],4.507
dimethylamino,COc1ncc(N(C)C)cn1,COc1n[c]c(N(C)C)cn1 + [H],4.506
fluoro,COc1ncc(F)cn1,COc1n[c]c(F)cn1 + [H],4.654

## Loss of water

substituent,molecule,product,reaction enthalpy (eV)
dimethylamino,C=CCC(O)(OC)N(C)C,C=CC=C(OC)N(C)C + O,0.540
2-thienyl,C=CCC(O)(OC)c1cccs1,C=CC=C(OC)c1cccs1 + O,0.481
H,C=CCC(O)OC,C=CC=COC + O,0.509
2-furyl,C=CCC(O)(OC)c1ccco1,C=CC=C(OC)c1ccco1 + O,0.483
methoxy,C=CCC(O)(OC)OC,C=CC=C(OC)OC + O,0.715
4-nitrophenyl,C=CCC(O)(OC)c1ccc([N+](=O)[O-])cc1,C=CC=C(OC)c1ccc([N+](=O)[O-])cc1 + O,0.526